One bond to hydrogen stretched or pressed: computed positions (Å) and forces (eV/Å, ±0.009); atoms in the order of the SMILES, hydrogens last

molecule         bond   relaxed length (Å)  length (Å)  force on H, away from its neighbour (eV/Å)  energy above the relaxed shape (eV)
C#CCC[C@@H](C)F  C3–H9  1.091               1.308       -3.878                                      0.519

C#CCC[C@@H](C)F

atom  x (Å)   y (Å)   z (Å)   Fx (eV/Å)  Fy (eV/Å)  Fz (eV/Å)
C1    -1.749  2.188   -1.282  -0.013     0.012      0.006
C2    -0.735  1.540   -1.358  0.151      -0.138     -0.180
C3    0.474   0.721   -1.424  0.465      -0.819     -3.116
C4    0.366   -0.541  -0.567  0.022      -0.078     -0.225
C5    0.270   -0.238  0.910   0.002      0.056      0.029
C6    0.125   -1.471  1.766   -0.019     0.013      -0.003
F7    1.447   0.421   1.289   0.002      0.004      -0.002
H8    -2.633  2.773   -1.225  -0.002     0.001      0.008
H9    0.696   0.392   -2.670  -0.649     0.999      3.691
H10   1.327   1.312   -1.090  0.033      -0.055     -0.209
H11   -0.514  -1.114  -0.864  0.016      0.006      0.009
H12   1.245   -1.168  -0.732  -0.023     0.010      0.007
H13   -0.543  0.465   1.098   -0.002     -0.001     0.009
H14   0.144   -1.202  2.820   -0.002     0.001      -0.017
H15   -0.821  -1.965  1.550   0.002      -0.006     -0.001
H16   0.937   -2.168  1.568   0.016      -0.009     -0.002